Geometry and vibrations (calculated, gas phase, Å, at the energy minimum)

**C[Si](C)(C)C[C@@H](Cl)C(N)=O, C6H14ClNOSi**

24
C6H14ClNOSi
H -2.70 0.41 -2.54
C 1.80 1.03 0.93
Si 0.63 -0.41 0.79
N -2.58 0.96 -1.71
H 2.39 -2.17 0.72
H -0.68 -1.39 -1.07
O -1.13 2.15 -0.43
H -0.60 -0.16 2.91
H 2.16 1.14 1.96
H -1.60 -0.97 1.71
Cl -0.47 0.05 -3.59
C 0.16 -0.69 -1.03
C -0.88 -0.16 1.85
C -0.17 0.53 -1.87
H 2.68 0.90 0.30
H 0.67 1.22 -1.91
C -1.35 1.31 -1.30
H 1.78 -1.95 2.36
C 1.49 -1.99 1.31
H 1.01 -1.20 -1.50
H 1.30 1.96 0.64
H 0.83 -2.86 1.19
H -1.37 0.79 1.63
H -3.35 1.50 -1.36

Harmonic vibrations (cm^-1): 33, 53, 86, 112, 149, 155, 164, 175, 189, 201, 214, 244, 257, 286, 320, 383, 427, 531, 589, 610, 672, 684, 691, 704, 711, 748, 766, 795, 817, 862, 874, 881, 912, 1059, 1107, 1162, 1205, 1271, 1286, 1288, 1295, 1342, 1400, 1456, 1458, 1464, 1466, 1471, 1477, 1484, 1621, 1759, 3026, 3027, 3028, 3028, 3078, 3104, 3105, 3109, 3111, 3126, 3131, 3133, 3598, 3732
Zero-point energy: 122.5 kcal/mol
Entropy at 298.15 K (vibrations below 60 cm^-1 counted as 60): 494.2 J/(mol K)
Rotational constants (GHz): 1.367, 0.614, 0.521

**C[Si](C)(C)C[C@@H](Cl)C1CCC1, C9H19ClSi**

30
C9H19ClSi
H 2.13 -1.56 2.82
H 1.66 0.44 0.29
Cl -0.62 2.27 -0.13
H -2.25 0.30 1.76
H 1.19 1.14 -2.09
C -0.27 0.57 -0.64
C -1.70 -0.54 2.19
C 0.57 1.30 3.11
H 1.33 -1.25 -2.80
Si 0.14 -0.23 2.14
C -0.70 1.07 -3.18
C -0.14 -0.06 -4.07
H 0.36 1.15 4.17
H -0.83 -0.60 -4.71
H -1.24 0.08 -0.61
C 0.70 -0.08 0.34
H -1.74 0.88 -2.91
H -1.98 -1.44 1.64
H -0.61 2.10 -3.52
C 0.35 -0.76 -2.79
H -0.39 -1.46 -2.41
H -2.04 -0.66 3.22
H 0.78 -1.83 3.92
H 0.88 -1.10 -0.03
C 0.24 0.60 -2.05
H 1.63 1.54 3.02
H -0.00 2.16 2.77
C 1.05 -1.70 2.87
H 0.70 0.30 -4.67
H 0.81 -2.62 2.34

Harmonic vibrations (cm^-1): 33, 54, 81, 93, 132, 141, 149, 158, 170, 178, 196, 208, 219, 244, 298, 331, 372, 458, 608, 631, 649, 678, 698, 703, 718, 732, 766, 788, 806, 824, 867, 878, 884, 909, 939, 964, 987, 1035, 1073, 1103, 1148, 1171, 1205, 1223, 1248, 1258, 1262, 1268, 1286, 1288, 1289, 1292, 1295, 1340, 1398, 1443, 1457, 1461, 1463, 1470, 1473, 1479, 1482, 1490, 1516, 3005, 3025, 3025, 3030, 3049, 3052, 3056, 3062, 3071, 3076, 3106, 3106, 3108, 3110, 3113, 3117, 3126, 3130, 3137
Zero-point energy: 162.9 kcal/mol
Entropy at 298.15 K (vibrations below 60 cm^-1 counted as 60): 515.5 J/(mol K)
Rotational constants (GHz): 1.349, 0.442, 0.380

**C[Si](C)(C)C[C@@H](Cl)C=O, C6H13ClOSi**

22
C6H13ClOSi
C -1.18 -0.60 -1.51
H -2.38 1.30 0.91
H -2.39 -1.83 1.24
H -2.26 -0.69 -1.58
H -0.75 -1.51 -1.93
H -0.94 1.47 1.92
C -1.29 1.28 0.90
H -0.88 0.24 -2.14
H -0.95 2.10 0.27
C 1.80 1.14 -1.48
O 1.13 2.04 -1.91
H -0.90 -2.72 0.96
C 1.96 0.87 -0.00
H 1.62 1.74 0.55
H 1.63 -1.24 -0.15
H -1.03 -1.64 2.35
C -1.30 -1.77 1.30
H 2.33 0.43 -2.14
H 1.47 -0.59 1.46
Si -0.66 -0.36 0.26
Cl 3.73 0.73 0.29
C 1.23 -0.40 0.42

Harmonic vibrations (cm^-1): 33, 61, 77, 104, 153, 167, 176, 182, 195, 201, 227, 249, 280, 322, 336, 485, 609, 672, 682, 695, 708, 712, 753, 795, 811, 870, 873, 881, 984, 1000, 1104, 1178, 1207, 1258, 1291, 1293, 1300, 1340, 1405, 1456, 1459, 1462, 1464, 1473, 1474, 1481, 1781, 2952, 3026, 3026, 3028, 3028, 3076, 3106, 3108, 3111, 3113, 3113, 3122, 3127
Zero-point energy: 111.0 kcal/mol
Entropy at 298.15 K (vibrations below 60 cm^-1 counted as 60): 478.0 J/(mol K)
Rotational constants (GHz): 1.636, 0.680, 0.577

**C[Si](C)(C)C[C@@H](Cl)CC#N, C7H14ClNSi**

24
C7H14ClNSi
H -0.76 -1.30 0.92
H -2.56 1.10 -0.73
C 0.58 1.60 -1.44
H 1.28 -1.47 -2.26
H 0.95 -1.20 0.52
H 1.65 1.46 -1.30
Si -0.37 0.02 -1.15
C 1.89 -0.88 2.94
C 0.03 -0.61 0.59
H -0.02 -1.02 -3.37
H -0.30 -2.25 -2.15
Cl -1.23 1.42 1.92
H 0.25 2.39 -0.76
H 1.01 1.14 1.35
H -0.16 -0.83 3.36
C 0.25 0.43 1.66
N 2.90 -1.44 2.84
C 0.63 -0.15 3.03
C 0.20 -1.30 -2.34
H 0.42 1.96 -2.46
H 0.72 0.64 3.76
H -2.77 -0.60 -1.15
H -2.41 0.58 -2.41
C -2.20 0.30 -1.38

Harmonic vibrations (cm^-1): 31, 63, 81, 113, 130, 150, 160, 173, 183, 198, 214, 223, 248, 288, 358, 377, 383, 513, 611, 657, 679, 692, 706, 716, 753, 778, 826, 867, 874, 884, 900, 945, 1038, 1100, 1153, 1219, 1256, 1288, 1290, 1291, 1298, 1344, 1378, 1448, 1458, 1461, 1463, 1470, 1474, 1476, 1479, 2297, 3013, 3025, 3027, 3030, 3063, 3070, 3098, 3107, 3107, 3109, 3111, 3112, 3125, 3128
Zero-point energy: 122.3 kcal/mol
Entropy at 298.15 K (vibrations below 60 cm^-1 counted as 60): 495.7 J/(mol K)
Rotational constants (GHz): 1.178, 0.624, 0.474

**C[Si](C)(C)C[C@@H](Cl)c1ccccc1, C11H17ClSi**

30
C11H17ClSi
C -2.49 0.92 -0.03
Cl 1.69 1.35 2.89
H 1.79 2.24 -2.85
H -0.13 -0.73 -1.58
H -2.20 -2.74 1.59
H -3.22 -1.41 2.13
H 0.36 -1.06 1.95
C -2.73 -1.85 1.26
H 2.52 -0.84 0.94
C -0.27 -0.19 1.78
H -2.92 1.42 0.84
H -1.56 -1.74 -1.73
Si -1.56 -0.63 0.46
H -0.01 1.92 1.39
H 3.76 -1.17 -1.17
C -0.78 -1.42 -1.04
H 0.55 2.56 -0.74
H -0.19 -2.29 -0.77
H 3.39 0.37 -3.07
C 1.25 1.74 -0.84
C 2.35 -0.18 0.11
C 1.95 1.56 -2.03
C 0.60 1.02 1.47
H -3.50 -2.16 0.56
C 2.85 0.51 -2.15
H -3.31 0.67 -0.71
C 1.43 0.87 0.23
C 3.05 -0.35 -1.08
H -1.85 1.63 -0.54
H -0.81 -0.01 2.71

Harmonic vibrations (cm^-1): 41, 55, 60, 89, 124, 152, 163, 168, 176, 187, 201, 209, 226, 252, 272, 325, 409, 417, 530, 565, 609, 625, 677, 682, 696, 702, 705, 714, 726, 773, 789, 806, 840, 858, 867, 881, 888, 934, 988, 1007, 1017, 1042, 1058, 1096, 1156, 1174, 1198, 1202, 1228, 1276, 1288, 1290, 1297, 1324, 1350, 1386, 1453, 1457, 1459, 1461, 1470, 1472, 1477, 1490, 1533, 1634, 1653, 3025, 3026, 3026, 3026, 3073, 3100, 3104, 3107, 3109, 3110, 3111, 3118, 3171, 3179, 3188, 3197, 3208
Zero-point energy: 156.1 kcal/mol
Entropy at 298.15 K (vibrations below 60 cm^-1 counted as 60): 525.9 J/(mol K)
Rotational constants (GHz): 0.723, 0.487, 0.362

**Cc1ccc([C@@H](C)Cl)cc1, C9H11Cl**

21
C9H11Cl
C -0.53 0.64 0.34
H 1.71 -3.60 0.49
C -1.60 2.65 -0.75
H -2.08 2.06 -1.52
C -1.41 1.84 0.51
H 2.04 -3.15 -1.18
H 0.82 1.22 1.89
C 2.05 -2.79 -0.15
H -0.20 -2.17 -1.55
Cl -3.04 1.33 1.12
H 3.08 -2.56 0.13
H -1.69 -0.24 -1.25
C -0.81 -0.33 -0.63
C 1.44 -0.62 0.97
C 0.59 0.48 1.13
H -0.63 2.98 -1.12
C 0.03 -1.42 -0.79
C 1.17 -1.58 0.01
H 2.31 -0.72 1.60
H -2.22 3.53 -0.55
H -1.01 2.46 1.31

Harmonic vibrations (cm^-1): 28, 31, 82, 175, 201, 263, 265, 346, 364, 412, 423, 524, 540, 643, 685, 732, 748, 831, 838, 851, 962, 984, 991, 1010, 1039, 1065, 1073, 1102, 1137, 1203, 1232, 1243, 1269, 1316, 1336, 1377, 1414, 1418, 1448, 1492, 1497, 1501, 1502, 1556, 1626, 1665, 3039, 3046, 3101, 3106, 3127, 3128, 3142, 3168, 3171, 3184, 3190
Zero-point energy: 109.9 kcal/mol
Entropy at 298.15 K (vibrations below 60 cm^-1 counted as 60): 418.0 J/(mol K)
Rotational constants (GHz): 2.706, 0.578, 0.570